Isomers (calculated, gas phase, 298.15 K, ±0.2 kcal/mol):

C11H14N2O4S:

isomer: enthalpy above the lowest of these (kcal/mol)
- CN[C@@H]1CO[C@@]23OC[C@]2(Oc2cnco2)SC[C@@H]13: 0.0
- CN[C@@H]1CO[C@]23OC[C@@]2(Oc2cnco2)SC[C@@H]13: 8.0
- CN[C@@H]1CO[C@@]23OC[C@@]2(Oc2cnco2)SC[C@@H]13: 27.1
- CN[C@@H]1CO[C@@]23OC[C@@]2(Oc2cnco2)SC[C@H]13: 81.0

C8H12Si:

- C=C/C=C/C=C/C=C/[SiH3]: 0.0
- C=C/C=C/C=C\C=C\[SiH3]: 1.6
- C=C/C=C/C=C/C=C\[SiH3]: 1.5
- C=C/C=C/C=C\C=C/[SiH3]: 3.3

C6H11NO:

- CN(C=O)CC1CC1: 6.9
- C=CCN(C=O)CC: 0.0

C7H11NO3:

- O=C(C[C@@H]1CO1)/N=C/CCO: 0.1
- O=C(C[C@@H]1CO1)/N=C\CCO: 0.0